One bond to hydrogen stretched or pressed: computed positions (bohr) and forces (hartree/bohr, ±0.00018); atoms in the order of the SMILES, hydrogens last

molecule,bond,relaxed length (bohr),length (bohr),"force on H, away from its neighbour (hartree/bohr)",energy above the relaxed shape (hartree)
OB(O)[C@H]1N[C@H]1c1ccc(F)cc1,O3–H15,1.823,2.188,-0.0979,0.0223

OB(O)[C@H]1N[C@H]1c1ccc(F)cc1

atom x y z Fx Fy Fz
O1 3.528 2.460 4.491 0.0010 0.0003 0.0000
B2 1.324 1.210 4.059 -0.0073 -0.0017 -0.0008
O3 -0.905 2.476 3.995 -0.0713 -0.0568 -0.0136
C4 1.379 -1.717 3.623 0.0005 -0.0012 -0.0008
N5 -1.173 -2.846 3.241 0.0002 0.0005 0.0011
C6 0.585 -2.781 1.122 0.0006 0.0011 0.0001
C7 -0.086 -1.124 -1.054 -0.0002 0.0002 -0.0001
C8 -2.599 -0.668 -1.685 0.0001 -0.0001 0.0000
C9 -3.215 0.865 -3.730 -0.0001 -0.0001 0.0003
C10 -1.275 1.924 -5.119 -0.0003 0.0005 -0.0007
F11 -1.853 3.414 -7.094 0.0002 -0.0004 0.0004
C12 1.243 1.514 -4.547 0.0002 -0.0003 0.0005
C13 1.822 -0.020 -2.497 0.0001 0.0001 -0.0004
H14 3.256 4.239 4.713 -0.0001 0.0002 0.0000
H15 -2.527 1.046 3.664 0.0780 0.0579 0.0146
H16 2.751 -2.855 4.632 -0.0006 -0.0002 0.0000
H17 -1.244 -4.603 3.994 -0.0007 0.0003 0.0000
H18 1.471 -4.555 0.613 -0.0002 -0.0005 -0.0001
H19 -4.076 -1.510 -0.551 0.0001 0.0001 -0.0004
H20 -5.153 1.243 -4.242 -0.0001 0.0001 -0.0001
H21 2.696 2.393 -5.678 0.0000 0.0000 0.0000
H22 3.780 -0.347 -2.002 0.0000 0.0001 0.0000